Conformers of C=C[C@@H](O)/C=C\c1ccc(N)cc1 (calculated, gas phase, atoms numbered as in the SMILES, hydrogens last, machine-learned potential, ±0.1 kcal/mol)

conformer: shape | relative energy (kcal/mol)
1: C1-C2-C3-O4 -140°; C2-C3-O4-H18 -176°; C2-C3-C5-C6 108°; C5-C6-C7-C8 -35°; C9-C10-N11-H23 158° | 0.00
2: C1-C2-C3-O4 -3°; C2-C3-O4-H18 177°; C2-C3-C5-C6 111°; C5-C6-C7-C8 143°; C9-C10-N11-H23 -27° | 0.34
3: C1-C2-C3-O4 113°; C2-C3-O4-H18 -51°; C2-C3-C5-C6 107°; C5-C6-C7-C8 143°; C9-C10-N11-H23 -27° | 0.46
4: C1-C2-C3-O4 118°; C2-C3-O4-H18 171°; C2-C3-C5-C6 114°; C5-C6-C7-C8 142°; C9-C10-N11-H23 26° | 0.57